**Calculated bond lengths and angles (gas phase, atoms numbered as in the SMILES, hydrogens last)**

CC(C)(C)ONc1ccc2ncncc2c1OC[C@H]1C[C@H]1Cl

| bond | length (Å) |
| --- | --- |
| C1-C2 | 1.520 |
| C2-C3 | 1.517 |
| C2-C4 | 1.519 |
| C2-O5 | 1.449 |
| O5-N6 | 1.415 |
| N6-C7 | 1.401 |
| C7:C8 | 1.416 |
| C8:C9 | 1.371 |
| C9:C10 | 1.412 |
| C10:N11 | 1.362 |
| N11:C12 | 1.310 |
| C12:N13 | 1.361 |
| N13:C14 | 1.313 |
| C14:C15 | 1.414 |
| C15:C16 | 1.411 |
| C16-O17 | 1.376 |
| O17-C18 | 1.434 |
| C18-C19 | 1.492 |
| C19-C20 | 1.510 |
| C20-C21 | 1.493 |
| C21-Cl22 | 1.755 |
| C16:C7 | 1.380 |
| C21-C19 | 1.497 |
| C15:C10 | 1.412 |

| angle | value (degrees) |
| --- | --- |
| C1-C2-C3 | 111.1 |
| C1-C2-C4 | 111.2 |
| C1-C2-O5 | 110.0 |
| C3-C2-C4 | 111.3 |
| C3-C2-O5 | 102.7 |
| C4-C2-O5 | 110.3 |
| C2-O5-N6 | 110.8 |
| O5-N6-C7 | 111.9 |
| N6-C7-C8 | 122.0 |
| N6-C7-C16 | 118.6 |
| C8-C7-C16 | 119.3 |
| C7-C8-C9 | 121.2 |
| C8-C9-C10 | 120.2 |
| C9-C10-N11 | 120.0 |

CC(C)(C)ONc1ccc2ncncc2c1OC[C@H]1C[C@@H]1Cl

| bond | length (Å) |
| --- | --- |
| C1-C2 | 1.519 |
| C2-C3 | 1.517 |
| C2-C4 | 1.519 |
| C2-O5 | 1.449 |
| O5-N6 | 1.415 |
| N6-C7 | 1.409 |
| C7:C8 | 1.414 |
| C8:C9 | 1.371 |
| C9:C10 | 1.412 |
| C10:N11 | 1.362 |
| N11:C12 | 1.309 |
| C12:N13 | 1.361 |
| N13:C14 | 1.311 |
| C14:C15 | 1.415 |
| C15:C16 | 1.411 |
| C16-O17 | 1.377 |
| O17-C18 | 1.438 |
| C18-C19 | 1.498 |
| C19-C20 | 1.512 |
| C20-C21 | 1.492 |
| C21-Cl22 | 1.750 |
| C16:C7 | 1.380 |
| C21-C19 | 1.496 |
| C15:C10 | 1.411 |

| angle | value (degrees) |
| --- | --- |
| C1-C2-C3 | 111.1 |
| C1-C2-C4 | 111.3 |
| C1-C2-O5 | 109.8 |
| C3-C2-C4 | 111.2 |
| C3-C2-O5 | 102.7 |
| C4-C2-O5 | 110.4 |
| C2-O5-N6 | 110.8 |
| O5-N6-C7 | 111.5 |
| N6-C7-C8 | 122.1 |
| N6-C7-C16 | 118.2 |
| C8-C7-C16 | 119.6 |
| C7-C8-C9 | 121.0 |
| C8-C9-C10 | 120.1 |
| C9-C10-N11 | 119.8 |